## Calculated conformers (gas phase, atoms numbered as in the SMILES, hydrogens last, machine-learned potential, ±0.4 kJ/mol)

### O/N=C/c1ccccc1COc1ccnnc1

conformer	shape	ΔE (kJ/mol)
1	H18-O1-N2-C3 179°; N2-C3-C4-C5 167°; C8-C9-C10-O11 14°; C9-C10-O11-C12 77°; C10-O11-C12-C13 -3°	0.00
2	H18-O1-N2-C3 -180°; N2-C3-C4-C5 179°; C8-C9-C10-O11 1°; C9-C10-O11-C12 -180°; C10-O11-C12-C13 0°	0.27
3	H18-O1-N2-C3 180°; N2-C3-C4-C5 179°; C8-C9-C10-O11 1°; C9-C10-O11-C12 -180°; C10-O11-C12-C13 179°	2.36
4	H18-O1-N2-C3 179°; N2-C3-C4-C5 171°; C8-C9-C10-O11 9°; C9-C10-O11-C12 79°; C10-O11-C12-C13 174°	2.81
5	H18-O1-N2-C3 -176°; N2-C3-C4-C5 -178°; C8-C9-C10-O11 106°; C9-C10-O11-C12 162°; C10-O11-C12-C13 10°	3.81

### O/N=C\c1ccccc1COc1ncsn1

conformer	shape	ΔE (kJ/mol)
1	H17-O1-N2-C3 -178°; N2-C3-C4-C5 125°; C8-C9-C10-O11 42°; C9-C10-O11-C12 73°; C10-O11-C12-N13 -176°	0.00
2	H17-O1-N2-C3 -178°; N2-C3-C4-C5 126°; C8-C9-C10-O11 38°; C9-C10-O11-C12 72°; C10-O11-C12-N13 -177°	0.02
3	H17-O1-N2-C3 177°; N2-C3-C4-C5 49°; C8-C9-C10-O11 52°; C9-C10-O11-C12 74°; C10-O11-C12-N13 -175°	1.60

### O/N=C/c1ccccc1Cl

conformer	shape	ΔE (kJ/mol)
1	H11-O1-N2-C3 180°; N2-C3-C4-C5 -1°	0.00
2	H11-O1-N2-C3 180°; N2-C3-C4-C5 -180°	13.82